Calculated positions (Å), relaxed positions (Å), forces (eV/Å, ±0.009) and work on the way back, half of force times distance (eV), distorted molecules. Atoms in the order of the SMILES, hydrogens last

# CC(C)/C=C/C=N\c1ccco1

atom x y z x0 y0 z0 Fx Fy Fz work
C1 -1.340 -1.790 2.826 -1.327 -1.800 2.844 1.293 -0.854 0.819 0.020
C2 -1.690 -0.863 1.685 -1.644 -0.875 1.670 1.119 -0.781 -1.107 0.039
C3 -2.986 -0.152 1.904 -2.966 -0.146 1.903 0.745 2.472 -0.392 0.015
C4 -0.564 0.085 1.488 -0.539 0.113 1.474 1.004 1.327 -0.686 0.036
C5 0.203 0.275 0.382 0.169 0.270 0.346 -1.801 -1.864 -1.275 0.058
C6 1.219 1.249 0.239 1.218 1.279 0.284 1.387 2.445 3.579 0.117
N7 2.051 1.626 -0.657 2.008 1.619 -0.673 -0.543 -0.768 -1.517 0.026
C8 2.029 1.080 -1.938 2.026 1.076 -1.926 -0.299 0.132 1.461 0.009
C9 2.850 1.419 -2.932 2.856 1.410 -2.956 0.699 -0.165 -2.220 0.029
C10 2.491 0.582 -4.077 2.495 0.586 -4.062 -0.792 0.409 3.138 0.023
C11 1.489 -0.206 -3.631 1.472 -0.193 -3.629 -0.462 0.126 0.180 0.005
O12 1.160 0.089 -2.327 1.165 0.084 -2.334 0.387 -0.039 -0.403 0.002
H13 -0.361 -2.383 2.663 -0.400 -2.345 2.677 -1.502 1.124 0.149 0.052
H14 -1.239 -1.197 3.760 -1.221 -1.223 3.764 0.022 -0.453 -0.440 0.005
H15 -2.127 -2.527 2.974 -2.131 -2.522 2.991 -0.079 -0.018 0.084 0.001
H16 -1.744 -1.468 0.769 -1.729 -1.475 0.760 -0.173 0.090 0.108 -0.002
H17 -2.920 0.520 2.768 -2.901 0.486 2.791 -0.002 -0.250 0.065 0.005
H18 -3.774 -0.810 2.048 -3.777 -0.858 2.057 -1.508 -1.298 0.296 0.035
H19 -3.230 0.524 1.061 -3.220 0.489 1.056 0.128 -0.513 0.262 0.009
H20 -0.355 0.775 2.299 -0.314 0.752 2.326 -0.021 -0.059 0.360 0.005
H21 0.006 -0.306 -0.533 -0.031 -0.346 -0.518 -0.050 0.018 0.710 0.006
H22 1.408 1.852 1.209 1.359 1.840 1.205 -0.486 -0.952 -1.248 0.020
H23 3.623 2.173 -2.934 3.624 2.161 -2.904 -0.179 -0.113 0.260 0.004
H24 2.908 0.581 -5.006 2.932 0.571 -5.044 1.001 -0.015 -2.215 0.054
H25 0.862 -0.945 -4.099 0.879 -0.955 -4.099 0.113 -0.003 0.032 0.001

Sum of the work: 0.575 eV. Energy above the relaxed shape: 0.579 eV

# CC[C@@H]1C=CCC[C@H]1N

atom x y z x0 y0 z0 Fx Fy Fz work
C1 -1.281 1.836 -2.041 -1.281 1.836 -2.041 1.495 1.719 0.468 0.000
C2 -0.707 0.477 -1.664 -0.707 0.477 -1.664 0.094 0.100 0.032 0.000
C3 -0.383 0.339 -0.173 -0.383 0.339 -0.173 0.029 0.001 -0.025 0.000
C4 0.808 1.181 0.200 0.808 1.181 0.200 -0.029 0.004 -0.015 0.000
C5 1.821 0.764 0.962 1.821 0.764 0.962 0.014 -0.009 0.021 0.000
C6 1.857 -0.589 1.608 1.857 -0.589 1.608 -0.015 0.010 -0.007 0.000
C7 0.477 -1.234 1.588 0.477 -1.234 1.588 -0.016 -0.001 0.017 0.000
C8 -0.173 -1.126 0.212 -0.173 -1.126 0.212 0.009 0.003 0.013 0.000
N9 -1.446 -1.836 0.101 -1.446 -1.836 0.101 0.018 0.011 -0.027 0.000
H10 -1.515 1.880 -3.103 -1.515 1.880 -3.103 0.075 0.071 0.019 0.000
H11 -2.201 2.032 -1.489 -2.201 2.032 -1.489 0.073 0.067 0.023 0.000
H12 -0.517 2.729 -1.804 -0.586 2.648 -1.825 -1.706 -1.945 -0.540 0.143
H13 -1.420 -0.305 -1.924 -1.420 -0.305 -1.924 -0.034 0.008 -0.010 0.000
H14 0.205 0.285 -2.236 0.205 0.285 -2.236 -0.009 -0.003 0.003 0.000
H15 -1.257 0.701 0.387 -1.257 0.701 0.387 -0.013 0.008 0.017 0.000
H16 0.845 2.182 -0.212 0.845 2.182 -0.212 0.005 -0.016 0.008 0.000
H17 2.660 1.427 1.135 2.660 1.427 1.135 0.004 0.005 0.001 0.000
H18 2.220 -0.500 2.633 2.220 -0.500 2.633 0.002 -0.002 0.004 0.000
H19 2.577 -1.226 1.086 2.577 -1.226 1.086 0.009 -0.012 -0.007 0.000
H20 0.539 -2.284 1.882 0.539 -2.284 1.882 0.001 0.002 -0.001 0.000
H21 -0.172 -0.732 2.314 -0.172 -0.732 2.314 0.010 -0.006 -0.008 0.000
H22 0.506 -1.568 -0.525 0.506 -1.568 -0.525 0.004 -0.006 -0.008 0.000
H23 -1.304 -2.827 0.249 -1.304 -2.827 0.249 -0.002 -0.015 0.008 0.000
H24 -2.070 -1.524 0.835 -2.070 -1.524 0.835 -0.019 0.007 0.015 0.000

Sum of the work: 0.143 eV. Energy above the relaxed shape: 0.161 eV

# C[S@@](=O)[C@H]1C[C@@H]1/C=C/S(C)(=O)=O

atom x y z x0 y0 z0 Fx Fy Fz work
C1 0.049 3.020 1.920 0.041 2.982 1.969 -1.749 1.316 1.238 0.012
S2 -1.052 1.909 2.899 -1.048 1.867 2.858 2.726 -0.500 -0.955 0.036
O3 -2.331 2.077 2.261 -2.397 2.020 2.261 -2.510 -0.041 -0.597 0.084
C4 -0.325 0.340 2.162 -0.376 0.358 2.166 0.184 0.279 0.768 -0.001
C5 -1.282 -0.792 1.907 -1.321 -0.777 1.981 -2.570 0.161 2.983 0.162
C6 -0.750 -0.023 0.802 -0.826 -0.016 0.773 -2.371 1.807 -2.242 0.129
C7 0.132 -0.678 -0.137 0.160 -0.630 -0.118 1.284 -0.298 2.847 0.038
C8 0.256 -0.433 -1.392 0.255 -0.373 -1.423 -2.844 3.446 -3.934 0.166
S9 1.520 -1.049 -2.320 1.550 -1.084 -2.362 1.948 -2.938 -0.349 0.088
C10 0.757 -2.188 -3.419 0.720 -2.208 -3.441 -2.246 -0.819 2.078 0.027
O11 2.059 -0.043 -3.167 2.120 -0.047 -3.170 0.278 0.965 0.006 0.007
O12 2.379 -1.845 -1.453 2.378 -1.855 -1.480 -0.591 0.972 -0.506 0.002
H13 1.007 2.712 2.241 1.072 2.785 2.262 1.365 0.205 0.071 0.053
H14 -0.236 4.095 2.274 -0.241 3.993 2.250 0.721 -1.934 -0.779 0.106
H15 -0.121 2.871 0.849 -0.100 2.828 0.901 -0.051 0.001 0.382 0.009
H16 0.702 0.120 2.383 0.647 0.155 2.456 0.246 0.056 0.502 0.013
H17 -0.961 -1.801 2.094 -0.942 -1.775 2.147 0.156 -0.114 -0.020 -0.001
H18 -2.355 -0.545 2.302 -2.354 -0.601 2.243 2.000 -0.595 -1.155 0.052
H19 -1.519 0.698 0.402 -1.551 0.657 0.332 0.962 -0.783 0.056 -0.001
H20 0.918 -1.315 0.282 0.874 -1.323 0.316 -0.331 -0.152 0.064 0.009
H21 -0.437 0.342 -2.004 -0.388 0.315 -1.956 1.616 -1.907 1.581 0.103
H22 0.005 -1.676 -3.969 -0.003 -1.658 -4.038 -0.619 0.540 -0.499 0.025
H23 0.254 -3.031 -2.863 0.240 -2.981 -2.849 0.648 0.944 -0.359 0.017
H24 1.441 -2.588 -4.079 1.490 -2.633 -4.081 1.748 -0.613 -1.179 0.058

Sum of the work: 1.191 eV. Energy above the relaxed shape: 1.224 eV

# FC(F)(F)c1ccc([C@@H]2CC[C@@H]2C(F)(F)F)cc1

atom x y z x0 y0 z0 Fx Fy Fz work
F1 -1.765 2.410 -4.106 -1.765 2.410 -4.106 -0.006 -0.002 -0.006 0.000
C2 -2.363 2.106 -2.950 -2.363 2.106 -2.950 0.015 -0.010 0.022 0.000
F3 -3.532 1.526 -3.245 -3.532 1.526 -3.245 -0.002 0.004 -0.003 0.000
F4 -2.650 3.268 -2.345 -2.650 3.268 -2.345 0.000 -0.005 0.002 0.000
C5 -1.504 1.228 -2.089 -1.504 1.228 -2.089 -0.018 0.032 -0.026 0.000
C6 -2.094 0.366 -1.175 -2.094 0.366 -1.175 -0.010 -0.015 0.014 0.000
C7 -1.295 -0.419 -0.351 -1.295 -0.419 -0.351 -0.023 0.004 0.007 0.000
C8 0.092 -0.352 -0.431 0.092 -0.352 -0.431 -0.093 -0.053 -0.036 0.000
C9 0.986 -1.201 0.427 0.986 -1.201 0.427 -0.904 -0.247 -0.279 0.000
C10 0.428 -2.231 1.432 0.428 -2.231 1.432 -0.366 -0.658 -0.123 0.000
C11 1.599 -1.885 2.378 1.599 -1.885 2.378 -0.732 -0.587 0.596 0.000
C12 1.726 -0.605 1.609 1.829 -0.579 1.585 5.339 1.732 -1.222 0.312
C13 1.234 0.625 2.260 1.234 0.625 2.260 -0.825 0.190 0.375 0.000
F14 -0.057 0.456 2.585 -0.057 0.456 2.585 -0.455 0.329 0.268 0.000
F15 1.310 1.718 1.495 1.310 1.718 1.495 0.107 -0.219 -0.012 0.000
F16 1.888 0.895 3.399 1.888 0.895 3.399 0.047 -0.113 -0.184 0.000
C17 0.668 0.519 -1.358 0.668 0.519 -1.358 0.016 0.009 -0.015 0.000
C18 -0.119 1.311 -2.180 -0.119 1.311 -2.180 0.016 -0.003 0.006 0.000
H19 -3.171 0.300 -1.112 -3.171 0.300 -1.112 0.012 0.000 0.000 0.000
H20 -1.766 -1.088 0.354 -1.766 -1.088 0.354 0.009 0.005 -0.012 0.000
H21 1.702 -1.706 -0.225 1.702 -1.706 -0.225 0.106 0.114 0.130 0.000
H22 0.346 -3.257 1.084 0.346 -3.257 1.084 -0.056 -0.054 0.003 0.000
H23 -0.521 -1.916 1.859 -0.521 -1.916 1.859 0.015 0.012 -0.005 0.000
H24 2.440 -2.562 2.258 2.440 -2.562 2.258 0.069 0.177 -0.083 0.000
H25 1.374 -1.776 3.435 1.374 -1.776 3.435 -0.046 -0.118 0.049 0.000
H26 2.858 -0.318 1.345 2.858 -0.318 1.345 -2.220 -0.519 0.533 0.000
H27 1.746 0.580 -1.434 1.746 0.580 -1.434 0.008 -0.004 -0.002 0.000
H28 0.338 1.979 -2.895 0.338 1.979 -2.895 -0.003 -0.003 0.003 0.000

Sum of the work: 0.312 eV. Energy above the relaxed shape: 0.330 eV